Electron affinities of radicals, calculated (gas phase, 298.15 K, from a machine-learned potential, ±0.5 kcal/mol)

radical	anion	electron affinity (kcal/mol)
[CH2]C(=O)C1C=CC=C1	[CH2-]C(=O)C1C=CC=C1	45.6
CC(=O)[C]1C=CC=C1	CC(=O)[c-]1cccc1	58.6
[CH2]C(=O)CC1C=CC=C1	[CH2-]C(=O)CC1C=CC=C1	46.7
CC(=O)[CH]C1C=CC=C1	CC(=O)[CH-]C1C=CC=C1	43.7
[CH2]C(=O)NC1C=CC=C1	[CH2-]C(=O)NC1C=CC=C1	39.3
CC(=O)[N]C1C=CC=C1	CC(=O)[N-]C1C=CC=C1	65.2